**Calculated conformers of Oc1nnc2[nH]nc(N(CC(F)F)c3cnsc3S)c2c1Cl (isolated molecules, atoms numbered as in the SMILES, hydrogens last, ±0.004 eV)**

| conformer | shape | energy above the lowest (eV) |
| --- | --- | --- |
| 1 | H23-O1-C2-N3 0°; N7-C8-N9-C10 -16°; C8-N9-C10-C11 76°; N9-C10-C11-F12 63°; C8-N9-C14-C15 -36° | 0.000 |
| 2 | H23-O1-C2-N3 0°; N7-C8-N9-C10 10°; C8-N9-C10-C11 72°; N9-C10-C11-F12 -177°; C8-N9-C14-C15 34° | 0.042 |
| 3 | H23-O1-C2-N3 0°; N7-C8-N9-C10 22°; C8-N9-C10-C11 86°; N9-C10-C11-F12 -61°; C8-N9-C14-C15 32° | 0.053 |
| 4 | H23-O1-C2-N3 0°; N7-C8-N9-C10 21°; C8-N9-C10-C11 86°; N9-C10-C11-F12 -64°; C8-N9-C14-C15 30° | 0.073 |
| 5 | H23-O1-C2-N3 179°; N7-C8-N9-C10 9°; C8-N9-C10-C11 72°; N9-C10-C11-F12 180°; C8-N9-C14-C15 34° | 0.081 |